Tautomers, computed (isolated molecules, 298.15 K, ±2 kJ/mol)

tautomer A                      tautomer B                      ΔH (A to B) (kJ/mol)  ΔG (A to B) (kJ/mol)
COC(=O)COC(=O)C(N)C(F)(F)F      COC(O)=COC(=O)C(N)C(F)(F)F      111.2                 112.0
COC(=O)COC(=O)C(N)C(F)(F)F      COC(O)=COC(O)=C(N)C(F)(F)F      221.8                 222.0
COC(=O)COC(=O)C(N)C(F)(F)F      COC(=O)COC(O)C(=N)C(F)(F)F      96.7                  97.7
COC(=O)COC(=O)C(N)C(F)(F)F      COC(O)=COC(O)C(=N)C(F)(F)F      209.2                 209.7
COC(=O)COC(=O)C(N)C(N)=O        COC(O)=COC(O)=C(N)C(N)=O        162.3                 160.5
COC(=O)COC(=O)C(N)C(N)=O        COC(=O)COC(O)C(=N)C(N)=O        81.7                  84.4
COC(=O)COC(=O)C(N)C(N)=O        COC(O)=COC(O)=C(N)C(=N)O        234.3                 238.2
COC(=O)COC(=O)C(N)C(N)=O        COC(=O)COC(O)=C(N)C(=N)O        130.3                 132.6
COC(=O)COC(=O)C(N)C=O           COC(O)=COC(=O)C(N)=CO           111.2                 109.9
COC(=O)COC(=O)C(N)C=O           COC(O)=COC(O)C(=N)C=O           189.8                 191.5
COC(=O)COC(=O)C(N)C=O           COC(O)=COC(=O)C(N)C=O           124.8                 122.5
COC(=O)COC(=O)C(N)CN            COC(O)=COC(O)=C(N)CN            206.7                 205.0
COC(=O)COC(=O)C(N)CN            COC(=O)COC(O)C(N)=CN            81.9                  81.8
COC(=O)COC(=O)C(N)CN            COC(=O)COC(O)C(=N)CN            83.7                  82.2
COC(=O)COC(=O)C(N)CN            COC(O)=COC(O)C(N)=CN            196.4                 192.0
COC(=O)COC(=O)C(N)CO            COC(O)=COC(O)=C(N)CO            225.2                 221.7
COC(=O)COC(=O)C(N)CO            COC(O)=COC(O)C(N)C=O            187.9                 187.0
COC(=O)COC(=O)C(N)CO            COC(O)=COC(O)C(=N)CO            195.2                 193.1
COC(=O)COC(=O)C(N)CO            COC(=O)COC(O)C(=N)CO            82.5                  84.2
COC(=O)COC(=O)C(N)Cc1ccccc1     COC(=O)COC(O)=C(N)Cc1ccccc1     105.1                 104.4
COC(=O)COC(=O)C(N)Cc1ccccc1     COC(O)=COC(O)C(N)=Cc1ccccc1     184.8                 186.0
COC(=O)COC(=O)C(N)Cc1ccccc1     COC(=O)COC(O)C(=N)Cc1ccccc1     88.5                  87.9
COC(=O)COC(=O)C(N)Cc1ccccc1     COC(O)=COC(=O)C(N)Cc1ccccc1     115.8                 114.9
COC(=O)COC(=O)C(N)O             COC(=O)COC(O)C(N)=O             -15.5                 -12.6
COC(=O)COC(=O)C(N)O             COC(O)=COC(O)=C(N)O             219.7                 219.1
COC(=O)COC(=O)C(N)O             COC(=O)COC(O)C(=N)O             47.2                  49.0
COC(=O)COC(=O)C(N)O             COC(=O)COC(O)=C(N)O             97.6                  99.0
COC(=O)COC(=O)C(N)OC            COC(O)=COC(O)=C(N)OC            217.9                 215.1
COC(=O)COC(=O)C(N)OC            COC(=N)C(O)OCC(=O)OC            39.4                  40.7
COC(=O)COC(=O)C(N)OC            COC(O)=COC(=O)C(N)OC            117.0                 116.3
COC(=O)COC(=O)C(N)OC            COC(=O)COC(O)=C(N)OC            110.3                 110.1
COC(=O)COC(=O)C(N)[N+](=O)[O-]  COC(=O)COC(O)C(=N)[N+](=O)[O-]  94.1                  95.6
COC(=O)COC(=O)C(N)[N+](=O)[O-]  COC(O)=COC(O)=C(N)[N+](=O)[O-]  168.3                 169.3
COC(=O)COC(=O)C(N)[N+](=O)[O-]  COC(O)=COC(=O)C(N)[N+](=O)[O-]  106.4                 106.1
COC(=O)COC(=O)C(N)[N+](=O)[O-]  COC(=O)COC(O)=C(N)[N+](=O)[O-]  57.1                  59.3
COC(N)C(=O)OCBr                 COC(N)=C(O)OCBr                 100.0                 99.5
COC(N)C(=O)OCBr                 COC(=N)C(O)OCBr                 33.3                  36.9
COC(N)C(=O)OCC#N                COC(=N)C(O)OCC#N                31.5                  36.6
COC(N)C(=O)OCC#N                COC(N)=C(O)OCC#N                97.8                  96.6
COC(N)C(=O)OCC(=O)O             COC(=N)C(O)OCC(=O)O             44.3                  44.4
COC(N)C(=O)OCC(=O)O             COC(=N)C(O)OC=C(O)O             146.7                 145.9
COC(N)C(=O)OCC(=O)O             COC(N)C(=O)OC=C(O)O             112.3                 108.9
COC(N)C(=O)OCC(=O)O             COC(N)=C(O)OCC(=O)O             111.3                 111.7